Computed reaction enthalpies from bond strengths (isolated molecules, 298.15 K, bond dissociation enthalpies in kJ/mol, machine-learned potential, ±2 kJ/mol)

C#CCC(C)CBr + ClCl (chlorine) → C#CCC(Cl)CBr + CCl (chloromethane); broken C-C in C#CCC(C)CBr 365.1, Cl-Cl in ClCl (chlorine) 242.0; formed C-Cl in C#CCC(Cl)CBr 340.5, C-Cl in CCl (chloromethane) 349.7; ΔH 607.1 - 690.2 = -83.1 kJ/mol

C=NOC(=O)CN(C)C + O (water) → CN(C)CO + C=NOC=O; broken C-C in C=NOC(=O)CN(C)C 340.9, O-H in O (water) 496.4; formed C-O in CN(C)CO 377.3, C-H in C=NOC=O 412.6; ΔH 837.3 - 789.9 = 47.4 kJ/mol